# Vibrations of COc1ccc(BCC(N)=O)cc1, C9H12BNO2, computed (isolated molecules, harmonic)

Vibrational wavenumbers, cm⁻¹: 29, 49, 54, 84, 123, 134, 159, 206, 245, 273, 310, 342, 421, 428, 463, 520, 526, 542, 577, 637, 684, 720, 739, 801, 825, 834, 847, 896, 930, 971, 984, 995, 1029, 1054, 1076, 1116, 1140, 1161, 1182, 1205, 1208, 1213, 1296, 1312, 1335, 1347, 1368, 1444, 1480, 1483, 1508, 1517, 1553, 1606, 1627, 1646, 1758, 2580, 3029, 3064, 3101, 3127, 3163, 3176, 3186, 3205, 3220, 3609, 3751
Zero-point energy: 126.1 kcal/mol
Entropy at 298.15 K (vibrations below 60 cm^-1 counted as 60): 480.6 J/(mol K)
Rotational constants (GHz): 1.869, 0.365, 0.325